**Electron affinities of radicals (computed, isolated molecules, 298.15 K, ±2 kJ/mol)**

radical: anion, electron affinity (kJ/mol)
[C]#CC1CCC(C2CC2)C1: [C-]#CC1CCC(C2CC2)C1, 288
[C]#CC1CCC(C=O)C1: [C-]#CC1CCC(C=O)C1, 311
C#CC1CC[C](C=O)C1: C#CC1CC[C-](C=O)C1, 165
[C]#CC1CCC(CN)C1: [C-]#CC1CCC(CN)C1, 302
C#CC1CCC(C[NH])C1: C#CC1CCC(C[NH-])C1, 97